Distorted molecules: computed forces (kJ/mol/Å, ±0.9) and positions (Å); atoms in the order of the SMILES, hydrogens last

COC(=O)/C=C/C=C\C=C/[SiH3]

Energy above the relaxed shape: 1128.4 kJ/mol

| atom | Fx (kJ/mol/Å) | Fy (kJ/mol/Å) | Fz (kJ/mol/Å) | x (Å) | y (Å) | z (Å) |
| --- | --- | --- | --- | --- | --- | --- |
| C1 | 346.9 | -250.8 | 128.5 | 2.505 | -4.542 | -1.222 |
| O2 | 60.6 | -368.1 | -197.0 | 1.262 | -3.836 | -0.879 |
| C3 | 1229.1 | -30.5 | 22.9 | 1.327 | -2.565 | -0.663 |
| O4 | -654.5 | -128.6 | -31.2 | 2.637 | -2.055 | -0.585 |
| C5 | -557.2 | 833.2 | -70.1 | 0.166 | -2.004 | -0.413 |
| C6 | -1733.9 | -1200.5 | -408.9 | 0.180 | -0.485 | -0.205 |
| C7 | 366.7 | 36.7 | -73.8 | -1.245 | 0.091 | 0.008 |
| C8 | -2027.2 | -1735.9 | -807.8 | -1.174 | 1.496 | 0.349 |
| C9 | 1840.9 | 837.8 | 677.5 | -0.515 | 2.287 | 0.829 |
| C10 | 472.7 | 441.1 | 84.4 | -0.642 | 3.537 | 1.093 |
| Si11 | -126.0 | 293.9 | 233.6 | -2.142 | 4.358 | 1.149 |
| H12 | -191.3 | 28.9 | 157.5 | 3.214 | -4.179 | -2.077 |
| H13 | -161.5 | 303.8 | 47.6 | 2.510 | -5.757 | -1.456 |
| H14 | -134.0 | 69.2 | -204.9 | 3.174 | -4.602 | -0.235 |
| H15 | 125.9 | 5.6 | 136.5 | -0.769 | -2.370 | -0.956 |
| H16 | 1321.5 | 704.0 | 466.2 | 0.902 | -0.124 | 0.073 |
| H17 | 237.5 | 226.4 | 51.8 | -2.199 | -0.619 | -0.209 |
| H18 | 312.9 | -11.8 | -53.8 | -2.492 | 1.771 | 0.461 |
| H19 | -295.1 | 164.4 | 20.7 | 0.766 | 1.769 | 0.857 |
| H20 | -218.8 | -135.3 | 6.2 | 0.357 | 4.167 | 1.217 |
| H21 | 3.4 | -31.1 | -39.1 | -1.990 | 5.524 | 2.100 |
| H22 | -66.0 | 102.3 | -257.5 | -2.757 | 4.828 | 0.030 |
| H23 | -152.6 | -154.4 | 110.5 | -3.171 | 3.601 | 1.657 |

Bond to hydrogen, length, relaxed length, force on H away from its neighbour:
C1–H12 1.169 1.086 -222.3
C1–H13 1.237 1.084 -308.0
C1–H14 1.194 1.086 -248.0
C5–H15 1.142 1.081 -169.9
C6–H16 0.854 1.081 1567.1
C7–H17 1.209 1.083 -329.7
C8–H18 1.351 1.083 -312.1
C9–H19 1.382 1.084 -334.7
C10–H20 1.188 1.085 -255.2
Si11–H21 1.512 1.475 -48.2
Si11–H22 1.361 1.477 276.9
Si11–H23 1.375 1.476 240.1

C=C[C@@H](O/C=C/C(=O)O)C(N)=O

Energy above the relaxed shape: 53.3 kJ/mol

| atom | Fx (kJ/mol/Å) | Fy (kJ/mol/Å) | Fz (kJ/mol/Å) | x (Å) | y (Å) | z (Å) |
| --- | --- | --- | --- | --- | --- | --- |
| C1 | -24.8 | 32.5 | -41.6 | 1.894 | -2.647 | -0.805 |
| C2 | 60.8 | 108.7 | 204.3 | 1.993 | -1.614 | -0.001 |
| C3 | 175.6 | 14.6 | -209.3 | 0.974 | -0.505 | 0.172 |
| O4 | -120.3 | 45.5 | -26.3 | -0.055 | -0.742 | -0.754 |
| C5 | 100.7 | -111.7 | 64.4 | -0.881 | 0.317 | -1.031 |
| C6 | -123.2 | 146.1 | -44.0 | -0.813 | 1.513 | -0.459 |
| C7 | -189.7 | -264.7 | -336.4 | -1.826 | 2.515 | -0.940 |
| O8 | 289.7 | 115.7 | 336.6 | -2.705 | 2.263 | -1.848 |
| O9 | -36.9 | 79.7 | 26.9 | -1.667 | 3.690 | -0.384 |
| C10 | -204.4 | -63.7 | 129.6 | 0.566 | -0.407 | 1.581 |
| N11 | 73.0 | 100.0 | 261.7 | -0.593 | -1.066 | 1.857 |
| O12 | 93.5 | 52.0 | 14.9 | 1.172 | 0.181 | 2.440 |
| H13 | 38.2 | -65.7 | -12.2 | 2.685 | -3.350 | -0.829 |
| H14 | -15.9 | -28.0 | -18.6 | 1.070 | -2.703 | -1.489 |
| H15 | -55.8 | -28.7 | -80.6 | 2.822 | -1.489 | 0.738 |
| H16 | -8.5 | -16.7 | 25.8 | 1.475 | 0.437 | -0.109 |
| H17 | -16.4 | 0.6 | -26.4 | -1.632 | 0.065 | -1.751 |
| H18 | 15.5 | -20.4 | 6.4 | -0.135 | 1.860 | 0.300 |
| H19 | 9.0 | 9.2 | 0.7 | -2.377 | 4.245 | -0.738 |
| H20 | 49.7 | 0.8 | -122.2 | -0.942 | -1.053 | 2.831 |
| H21 | -109.8 | -105.7 | -154.0 | -1.088 | -1.535 | 1.181 |

Bond to hydrogen, length, relaxed length, force on H away from its neighbour:
C1–H13 1.059 1.079 72.5
C1–H14 1.072 1.079 25.5
C2–H15 1.118 1.083 -97.9
C3–H16 1.103 1.091 -24.7
C5–H17 1.070 1.082 29.1
C6–H18 1.075 1.078 7.7
O9–H19 0.968 0.965 -1.6
N11–H20 1.035 1.002 -131.8
N11–H21 0.960 1.002 216.7

CP(C)C1=C[C@@H]([S@](C)=O)C1

Energy above the relaxed shape: 474.5 kJ/mol

| atom | Fx (kJ/mol/Å) | Fy (kJ/mol/Å) | Fz (kJ/mol/Å) | x (Å) | y (Å) | z (Å) |
| --- | --- | --- | --- | --- | --- | --- |
| C1 | -296.0 | -571.8 | -4.6 | -0.556 | -0.324 | -3.082 |
| P2 | -61.8 | 156.1 | -29.7 | -0.267 | -1.770 | -1.762 |
| C3 | -393.3 | -945.3 | 89.2 | 1.571 | -1.842 | -1.843 |
| C4 | 140.7 | -405.1 | -811.4 | -0.574 | -0.748 | -0.141 |
| C5 | 369.1 | 93.3 | 760.4 | 0.339 | -0.512 | 0.702 |
| C6 | 345.9 | 341.8 | -930.8 | -0.755 | 0.294 | 1.578 |
| S7 | 201.2 | -167.8 | -267.5 | -0.358 | 2.040 | 1.669 |
| C8 | 80.0 | 259.3 | 53.5 | 0.940 | 1.842 | 2.843 |
| O9 | -270.2 | 191.0 | 194.2 | -1.503 | 2.640 | 2.255 |
| C10 | -196.8 | -383.2 | 735.7 | -1.691 | 0.043 | 0.150 |
| H11 | 241.4 | 331.1 | 35.8 | 0.070 | 0.422 | -2.915 |
| H12 | -15.5 | 78.7 | 39.8 | -1.620 | -0.147 | -3.013 |
| H13 | 76.6 | 52.6 | 44.7 | -0.535 | -0.843 | -4.064 |
| H14 | -52.5 | -34.3 | -1.4 | 1.831 | -2.325 | -2.796 |
| H15 | -23.9 | 175.7 | -82.7 | 1.931 | -2.639 | -1.086 |
| H16 | 448.6 | 802.2 | 23.8 | 2.029 | -1.053 | -1.950 |
| H17 | -327.4 | 73.5 | -222.6 | 1.456 | -0.855 | 1.204 |
| H18 | -279.3 | -285.9 | 682.1 | -1.073 | -0.014 | 2.400 |
| H19 | 41.9 | -206.2 | -169.1 | 1.143 | 2.931 | 3.304 |
| H20 | -7.0 | -153.5 | 95.1 | 0.439 | 1.481 | 3.701 |
| H21 | -75.1 | 94.9 | 127.6 | 1.754 | 1.248 | 2.317 |
| H22 | -106.2 | 356.4 | -234.3 | -1.915 | 0.840 | -0.382 |
| H23 | 159.4 | 146.4 | -127.8 | -2.620 | -0.594 | 0.547 |

Bond to hydrogen, length, relaxed length, force on H away from its neighbour:
C1–H11 0.988 1.090 409.0
C1–H12 1.081 1.089 30.7
C1–H13 1.111 1.090 -62.6
C3–H14 1.100 1.089 3.9
C3–H15 1.157 1.089 -182.6
C3–H16 0.919 1.090 910.0
C5–H17 1.272 1.082 -395.3
C6–H18 0.934 1.091 790.0
C8–H19 1.200 1.087 -245.0
C8–H20 1.057 1.088 132.9
C8–H21 1.137 1.089 -162.4
C10–H22 0.984 1.090 439.5
C10–H23 1.194 1.088 -244.6

CC/N=C/C=C/NC(C)=O

Energy above the relaxed shape: 1019.7 kJ/mol

| atom | Fx (kJ/mol/Å) | Fy (kJ/mol/Å) | Fz (kJ/mol/Å) | x (Å) | y (Å) | z (Å) |
| --- | --- | --- | --- | --- | --- | --- |
| C1 | -85.0 | 950.8 | 825.7 | -1.571 | -4.523 | -0.680 |
| C2 | 870.3 | 27.4 | 235.6 | -2.136 | -2.885 | -1.181 |
| N3 | -2507.6 | -2289.8 | 489.8 | -1.646 | -1.519 | -0.158 |
| C4 | 2252.5 | 1536.2 | -1073.6 | -0.861 | -0.874 | -0.334 |
| C5 | 316.5 | 224.5 | -268.3 | -0.405 | 0.155 | 0.454 |
| C6 | -263.9 | 313.3 | 840.3 | 0.525 | 0.946 | -0.163 |
| N7 | -505.1 | -574.2 | 98.7 | 0.902 | 2.170 | 0.777 |
| C8 | 268.0 | 329.1 | 605.0 | 1.879 | 2.898 | 0.423 |
| C9 | -344.4 | 421.8 | -338.9 | 2.426 | 3.866 | 1.549 |
| O10 | 322.7 | 7.0 | -740.7 | 2.308 | 2.883 | -0.631 |
| H11 | 98.8 | -66.5 | -75.4 | -0.551 | -4.347 | -0.460 |
| H12 | -274.7 | -446.6 | -458.2 | -2.040 | -4.993 | -1.351 |
| H13 | 104.4 | -159.5 | -290.1 | -2.095 | -4.350 | 0.447 |
| H14 | -549.0 | 45.5 | -72.7 | -3.069 | -2.755 | -1.388 |
| H15 | -23.6 | -3.2 | -38.5 | -1.470 | -2.604 | -1.995 |
| H16 | -60.0 | 8.7 | 217.8 | -0.251 | -0.901 | -1.581 |
| H17 | -35.8 | 129.6 | 214.0 | -0.984 | 0.127 | 1.309 |
| H18 | 159.9 | -46.4 | -301.0 | 1.132 | 0.884 | -0.952 |
| H19 | 63.4 | 20.0 | -164.1 | 0.568 | 2.086 | 1.768 |
| H20 | 95.0 | -117.8 | 107.6 | 3.283 | 3.784 | 2.136 |
| H21 | 221.3 | 7.0 | 14.1 | 1.401 | 4.112 | 2.042 |
| H22 | -123.7 | -317.1 | 173.1 | 2.762 | 4.980 | 0.892 |

Bond to hydrogen, length, relaxed length, force on H away from its neighbour:
C1–H11 1.058 1.089 68.5
C1–H12 0.944 1.089 684.5
C1–H13 1.255 1.087 -326.1
C2–H14 0.964 1.092 552.8
C2–H15 1.089 1.098 13.5
C4–H16 1.388 1.098 -222.1
C5–H17 1.033 1.083 193.7
C6–H18 0.997 1.081 338.3
N7–H19 1.049 1.005 -176.8
C9–H20 1.042 1.089 148.0
C9–H21 1.164 1.089 -187.5
C9–H22 1.336 1.084 -380.6

C=CCc1cccc(CN(C)C)c1

Energy above the relaxed shape: 43.8 kJ/mol

| atom | Fx (kJ/mol/Å) | Fy (kJ/mol/Å) | Fz (kJ/mol/Å) | x (Å) | y (Å) | z (Å) |
| --- | --- | --- | --- | --- | --- | --- |
| C1 | 11.3 | 36.4 | -6.2 | 3.062 | 0.269 | 1.305 |
| C2 | 42.2 | 15.1 | 199.7 | 2.529 | 1.017 | 2.266 |
| C3 | 149.5 | -44.0 | -85.3 | 1.223 | 1.805 | 2.243 |
| C4 | -133.6 | -4.4 | -79.8 | 0.578 | 1.701 | 0.912 |
| C5 | 112.8 | -57.6 | 211.5 | 0.805 | 2.639 | -0.121 |
| C6 | -195.1 | -12.3 | -359.3 | 0.245 | 2.476 | -1.321 |
| C7 | 132.9 | 149.4 | 31.6 | -0.666 | 1.395 | -1.606 |
| C8 | -131.0 | -26.5 | -94.5 | -0.919 | 0.500 | -0.594 |
| C9 | 167.9 | -14.1 | 40.9 | -1.922 | -0.619 | -0.834 |
| N10 | -262.2 | 39.3 | 100.8 | -1.323 | -1.896 | -0.422 |
| C11 | 127.5 | -27.3 | -154.9 | -0.240 | -2.290 | -1.204 |
| C12 | 28.9 | -63.4 | -9.8 | -2.372 | -2.903 | -0.482 |
| C13 | 69.7 | -28.3 | 142.2 | -0.326 | 0.673 | 0.638 |
| H14 | 2.8 | -13.1 | 10.5 | 4.016 | -0.212 | 1.439 |
| H15 | -20.3 | -11.8 | -28.7 | 2.612 | 0.211 | 0.334 |
| H16 | -57.9 | -6.4 | -135.2 | 3.057 | 1.065 | 3.274 |
| H17 | -54.3 | -10.9 | 41.9 | 0.613 | 1.435 | 3.040 |
| H18 | -8.2 | 38.3 | 24.9 | 1.489 | 2.834 | 2.438 |
| H19 | 14.6 | 49.5 | 2.7 | 1.526 | 3.409 | 0.059 |
| H20 | 5.4 | -77.6 | 103.8 | 0.399 | 3.216 | -2.156 |
| H21 | 5.4 | -8.9 | 25.0 | -1.117 | 1.324 | -2.593 |
| H22 | -10.9 | 1.9 | -57.8 | -2.196 | -0.642 | -1.881 |
| H23 | -34.4 | 10.2 | 41.6 | -2.825 | -0.470 | -0.271 |
| H24 | -10.5 | -0.3 | 31.8 | -0.475 | -2.415 | -2.290 |
| H25 | 24.7 | 15.0 | 10.7 | 0.550 | -1.551 | -1.161 |
| H26 | 9.6 | -15.3 | 9.4 | 0.154 | -3.236 | -0.852 |
| H27 | -7.2 | 43.8 | 30.7 | -3.233 | -2.689 | 0.132 |
| H28 | 10.5 | -17.0 | 4.6 | -1.974 | -3.851 | -0.136 |
| H29 | 6.9 | 11.4 | -20.0 | -2.749 | -3.075 | -1.499 |
| H30 | 2.7 | 28.6 | -32.9 | -0.530 | -0.067 | 1.423 |

Bond to hydrogen, length, relaxed length, force on H away from its neighbour:
C1–H14 1.077 1.081 9.6
C1–H15 1.072 1.082 35.2
C2–H16 1.139 1.084 -146.8
C3–H17 1.070 1.093 66.0
C3–H18 1.081 1.093 38.9
C5–H19 1.070 1.083 45.9
C6–H20 1.126 1.081 -127.2
C7–H21 1.087 1.083 -24.3
C9–H22 1.083 1.104 58.6
C9–H23 1.075 1.092 52.1
C11–H24 1.118 1.102 -28.6
C11–H25 1.083 1.088 28.7
C11–H26 1.084 1.089 19.9
C12–H27 1.079 1.090 31.9
C12–H28 1.085 1.088 20.2
C12–H29 1.098 1.102 14.4
C13–H30 1.098 1.083 -43.3

C=C(C)COC(=O)CCC(=O)O

Energy above the relaxed shape: 36.0 kJ/mol

| atom | Fx (kJ/mol/Å) | Fy (kJ/mol/Å) | Fz (kJ/mol/Å) | x (Å) | y (Å) | z (Å) |
| --- | --- | --- | --- | --- | --- | --- |
| C1 | 42.3 | 131.0 | 253.0 | -1.397 | -1.824 | -3.297 |
| C2 | -73.0 | -187.7 | 11.1 | -1.085 | -0.750 | -2.503 |
| C3 | 131.6 | -118.5 | -73.5 | -0.714 | 0.599 | -3.005 |
| C4 | -257.1 | 76.0 | -10.3 | -1.160 | -0.907 | -0.995 |
| O5 | 186.9 | 19.8 | -41.5 | 0.068 | -0.611 | -0.426 |
| C6 | -2.5 | 18.2 | 118.4 | 0.130 | -0.514 | 0.887 |
| O7 | -13.7 | -7.8 | 3.8 | -0.821 | -0.658 | 1.613 |
| C8 | 43.5 | -165.3 | -83.6 | 1.532 | -0.228 | 1.400 |
| C9 | -59.6 | 82.3 | 0.4 | 1.532 | 0.307 | 2.796 |
| C10 | -49.3 | 85.5 | 2.1 | 0.909 | 1.663 | 2.824 |
| O11 | 18.6 | -13.9 | 57.5 | 0.543 | 2.265 | 1.840 |
| O12 | 70.1 | -149.1 | -62.7 | 0.774 | 2.176 | 4.088 |
| H13 | 12.1 | 19.7 | -4.6 | -1.682 | -2.780 | -2.866 |
| H14 | -4.6 | 9.8 | -156.4 | -1.355 | -1.736 | -4.332 |
| H15 | -25.4 | 23.4 | -11.9 | 0.286 | 0.827 | -2.611 |
| H16 | -61.6 | 70.7 | 20.9 | -1.398 | 1.345 | -2.691 |
| H17 | -8.6 | 43.1 | 23.8 | -0.643 | 0.525 | -4.097 |
| H18 | 79.8 | -101.7 | -69.5 | -1.915 | -0.162 | -0.550 |
| H19 | 9.7 | 14.9 | -10.8 | -1.491 | -1.910 | -0.701 |
| H20 | -40.1 | 92.3 | -19.4 | 2.054 | -1.230 | 1.417 |
| H21 | 11.5 | 4.8 | 33.5 | 2.026 | 0.391 | 0.650 |
| H22 | -41.1 | -53.6 | 29.2 | 0.952 | -0.300 | 3.459 |
| H23 | 84.0 | -4.4 | 3.6 | 2.491 | 0.391 | 3.256 |
| H24 | -53.5 | 110.4 | -13.0 | 0.386 | 3.027 | 3.980 |

Bond to hydrogen, length, relaxed length, force on H away from its neighbour:
C1–H13 1.087 1.081 -22.3
C1–H14 1.040 1.081 156.4
C3–H15 1.099 1.089 -22.5
C3–H16 1.060 1.091 95.7
C3–H17 1.097 1.087 -27.2
C4–H18 1.150 1.090 -145.1
C4–H19 1.096 1.088 -19.5
C8–H20 1.130 1.091 -100.7
C8–H21 1.091 1.087 -15.1
C9–H22 1.070 1.088 70.8
C9–H23 1.067 1.090 76.7
O12–H24 0.941 0.965 123.3

C#CC[C@@H]1N[C@H]1C(C)=O

Energy above the relaxed shape: 322.4 kJ/mol

| atom | Fx (kJ/mol/Å) | Fy (kJ/mol/Å) | Fz (kJ/mol/Å) | x (Å) | y (Å) | z (Å) |
| --- | --- | --- | --- | --- | --- | --- |
| C1 | -849.5 | -321.9 | -763.6 | 3.300 | -0.201 | 0.379 |
| C2 | 1917.5 | 717.3 | 1662.9 | 2.273 | -0.595 | -0.559 |
| C3 | -944.0 | -354.7 | -808.5 | 1.376 | -0.929 | -1.318 |
| C4 | -82.0 | -10.1 | -13.6 | 0.040 | -0.987 | -0.624 |
| N5 | -6.5 | -1.2 | 5.4 | -1.128 | -0.795 | -1.465 |
| C6 | 8.9 | -4.1 | -8.4 | -0.784 | 0.246 | -0.490 |
| C7 | 1.5 | 4.7 | 5.9 | -1.628 | 0.338 | 0.736 |
| C8 | 0.2 | -0.5 | -3.7 | -1.499 | 1.594 | 1.549 |
| O9 | -0.9 | -2.4 | -1.4 | -2.365 | -0.575 | 1.043 |
| H10 | 11.5 | 3.2 | 6.0 | 4.066 | 0.083 | 1.058 |
| H11 | -35.0 | -2.2 | -44.3 | 1.307 | -0.226 | -2.148 |
| H12 | -30.2 | -28.6 | -38.0 | 1.605 | -1.906 | -1.745 |
| H13 | 9.4 | -0.7 | -0.7 | -0.047 | -1.693 | 0.193 |
| H14 | -0.4 | 0.4 | -1.1 | -1.905 | -1.317 | -1.065 |
| H15 | -0.3 | 1.6 | 0.3 | -0.401 | 1.170 | -0.904 |
| H16 | -0.8 | 0.2 | 1.4 | -2.080 | 1.509 | 2.460 |
| H17 | 0.2 | -0.2 | -0.1 | -0.449 | 1.777 | 1.782 |
| H18 | 0.5 | -0.9 | 1.2 | -1.852 | 2.442 | 0.960 |

Bond to hydrogen, length, relaxed length, force on H away from its neighbour:
C1–H10 1.062 1.062 13.0
C3–H11 1.090 1.090 34.5
C3–H12 1.091 1.091 34.2
C4–H13 1.083 1.083 -0.8
N5–H14 1.018 1.018 -0.3
C6–H15 1.083 1.083 1.1
C8–H16 1.084 1.084 1.6
C8–H17 1.091 1.091 0.1
C8–H18 1.091 1.091 -1.5